Calculated positions (Å), molecules relaxed and distorted. Atoms in the order of the SMILES, hydrogens last

## CC(=O)CN(C=O)C[N+](=O)[O-]

0.370 eV higher:
atom x y z
C1 -2.485 1.000 1.239
C2 -1.005 0.594 1.120
O3 -0.323 0.380 2.087
C4 -0.555 0.424 -0.310
N5 0.890 0.164 -0.447
C6 1.722 1.112 -0.904
O7 1.402 2.174 -1.252
C8 1.338 -1.085 0.006
N9 1.121 -2.169 -1.008
O10 0.572 -1.901 -2.088
O11 1.544 -3.312 -0.681
H12 -2.581 2.031 0.867
H13 -3.117 0.340 0.717
H14 -2.782 0.969 2.279
H15 -0.703 1.370 -0.824
H16 -1.129 -0.320 -0.818
H17 2.758 0.728 -0.953
H18 2.441 -1.032 0.117
H19 0.890 -1.440 0.944

Relaxed:
atom x y z
C1 -2.470 1.001 1.252
C2 -1.032 0.588 1.108
O3 -0.310 0.370 2.053
C4 -0.535 0.450 -0.322
N5 0.875 0.161 -0.403
C6 1.724 1.103 -0.921
O7 1.383 2.197 -1.300
C8 1.365 -1.090 0.014
N9 1.118 -2.196 -1.014
O10 0.562 -1.910 -2.058
O11 1.503 -3.301 -0.680
H12 -2.596 2.011 0.859
H13 -3.114 0.345 0.669
H14 -2.757 0.977 2.298
H15 -0.706 1.384 -0.854
H16 -1.113 -0.326 -0.830
H17 2.767 0.756 -0.946
H18 2.443 -1.074 0.147
H19 0.893 -1.443 0.925

## CC(=O)CC(=O)/C=C\[C@@H](O)C=O

Relaxed:
atom x y z
C1 1.104 1.603 -2.909
C2 -0.178 1.718 -2.136
O3 -1.268 1.531 -2.625
C4 -0.036 2.043 -0.652
C5 0.103 0.729 0.096
O6 1.197 0.322 0.444
C7 -1.147 -0.018 0.334
C8 -1.265 -0.984 1.257
C9 -0.195 -1.507 2.170
O10 -0.775 -2.067 3.316
C11 0.626 -2.557 1.437
O12 0.702 -3.685 1.861
H13 0.912 1.205 -3.901
H14 1.808 0.970 -2.368
H15 1.560 2.591 -2.989
H16 -0.932 2.570 -0.334
H17 0.859 2.631 -0.464
H18 -2.011 0.284 -0.242
H19 -2.228 -1.460 1.404
H20 0.499 -0.703 2.432
H21 -0.466 -2.982 3.350
H22 1.134 -2.231 0.522

0.470 eV higher:
atom x y z
C1 1.104 1.603 -2.909
C2 -0.178 1.718 -2.136
O3 -1.268 1.531 -2.625
C4 -0.036 2.043 -0.652
C5 0.103 0.729 0.096
O6 1.197 0.322 0.444
C7 -1.147 -0.018 0.334
C8 -1.265 -0.984 1.257
C9 -0.195 -1.507 2.170
O10 -0.775 -2.067 3.316
C11 0.626 -2.557 1.437
O12 0.696 -3.595 1.827
H13 0.912 1.205 -3.901
H14 1.808 0.970 -2.368
H15 1.560 2.591 -2.989
H16 -0.932 2.570 -0.334
H17 0.859 2.631 -0.464
H18 -2.011 0.284 -0.242
H19 -2.228 -1.460 1.404
H20 0.499 -0.703 2.432
H21 -0.466 -2.982 3.350
H22 1.134 -2.231 0.522